Distorted molecules: calculated forces (eV/Å, ±0.009) and positions (Å); atoms in the order of the SMILES, hydrogens last

# O=[N+]([O-])[C@@H]1C=C[C@@H](c2ccco2)C=C1

Energy above the relaxed shape: 1.792 eV

Forces:
O1 -0.067 -0.150 0.958
N2 2.683 1.538 -11.356
O3 -3.039 -2.252 9.952
C4 2.065 1.093 0.061
C5 -3.510 6.510 -1.884
C6 0.241 -5.253 0.983
C7 -1.234 -0.330 1.111
C8 -0.813 -1.477 1.149
C9 1.586 2.838 -3.197
C10 -0.999 -2.221 0.355
C11 0.416 -0.292 -1.701
O12 -0.503 -1.344 1.161
C13 0.116 -0.026 1.342
C14 -1.348 -2.264 0.150
H15 -0.333 0.367 -0.125
H16 2.166 -1.423 0.917
H17 0.058 0.417 -0.071
H18 0.843 0.597 -1.760
H19 -0.171 -0.011 0.592
H20 0.418 1.798 0.459
H21 -0.198 0.178 1.220
H22 0.111 0.445 -0.499
H23 1.512 1.262 0.184

Positions:
O1 0.254 4.655 0.920
N2 0.036 3.523 1.372
O3 -0.303 3.168 2.359
C4 0.198 2.353 0.260
C5 -1.045 1.653 0.028
C6 -1.334 0.439 0.204
C7 -0.247 -0.525 0.655
C8 -0.092 -1.634 -0.325
C9 -0.333 -3.018 -0.181
C10 0.029 -3.483 -1.524
C11 0.368 -2.420 -2.280
O12 0.324 -1.250 -1.586
C13 1.067 0.148 0.829
C14 1.286 1.466 0.708
H15 0.554 2.891 -0.611
H16 -1.942 2.350 -0.371
H17 -2.294 -0.032 0.011
H18 -0.609 -0.982 1.673
H19 -0.651 -3.608 0.639
H20 -0.097 -4.555 -1.887
H21 0.635 -2.380 -3.358
H22 1.813 -0.524 1.269
H23 2.249 1.753 0.965

# C=C(CO/C=C\C(C)C)[N+](=O)[O-]

Energy above the relaxed shape: 1.565 eV

Forces:
C1 1.905 -6.735 -0.662
C2 1.205 -0.384 1.227
C3 -0.695 0.058 -2.323
O4 0.584 0.813 2.376
C5 0.763 -1.337 -0.755
C6 -2.954 -3.038 -3.950
C7 0.050 1.298 2.725
C8 -0.680 3.997 1.744
C9 4.508 -2.395 -0.710
N10 -1.587 3.445 0.062
O11 0.241 -1.306 -0.653
O12 0.778 -1.387 0.326
H13 -1.664 4.661 0.926
H14 -0.792 1.084 -1.586
H15 0.622 0.510 0.245
H16 -0.765 0.419 0.722
H17 1.040 0.004 1.289
H18 -0.129 1.827 0.784
H19 0.734 -0.190 -0.165
H20 -0.142 0.218 -1.074
H21 0.309 -0.678 0.282
H22 0.479 -3.099 -0.678
H23 -0.379 -0.313 -0.783
H24 -0.298 1.819 0.222
H25 -3.134 0.709 0.407

Positions:
C1 -1.490 2.760 0.062
C2 -1.823 2.115 -1.086
C3 -1.466 0.700 -1.493
O4 -0.721 0.105 -0.531
C5 -0.384 -1.181 -0.700
C6 0.657 -1.736 -0.006
C7 1.489 -1.147 0.976
C8 2.973 -1.435 0.714
C9 1.055 -1.657 2.402
N10 -2.561 2.794 -2.101
O11 -2.860 2.236 -3.129
O12 -2.922 3.983 -1.892
H13 -1.859 3.628 0.306
H14 -0.948 2.144 0.869
H15 -2.409 0.125 -1.715
H16 -0.873 0.677 -2.458
H17 -0.995 -1.651 -1.534
H18 0.814 -2.839 -0.323
H19 1.222 -0.073 0.995
H20 3.511 -1.029 1.615
H21 3.273 -0.923 -0.208
H22 3.158 -2.425 0.843
H23 1.721 -1.250 3.208
H24 1.203 -2.812 2.392
H25 0.104 -1.462 2.680

# C=C/C=C(/CC#N)C(=O)C#CC

Energy above the relaxed shape: 0.500 eV

Forces:
C1 1.125 -2.605 2.598
C2 -1.633 0.808 -0.857
C3 2.578 0.868 -0.742
C4 -0.870 -1.136 1.222
C5 -0.012 0.464 0.580
C6 6.037 -1.893 2.664
N7 -5.388 1.724 -2.412
C8 -1.256 0.377 -0.871
O9 0.093 -0.278 0.422
C10 3.316 0.909 -0.616
C11 -2.253 -0.692 0.664
C12 -0.165 -0.788 -0.327
H13 -0.774 0.349 -0.447
H14 0.387 0.765 -0.600
H15 0.004 0.113 -0.184
H16 -1.226 0.327 -0.408
H17 0.003 -0.072 -0.134
H18 -0.041 -0.025 -0.824
H19 0.200 -0.025 0.211
H20 -0.088 0.344 0.314
H21 -0.038 0.469 -0.255

Positions:
C1 0.654 -1.963 2.025
C2 0.272 -1.116 1.112
C3 1.218 -0.327 0.412
C4 1.104 0.619 -0.571
C5 2.261 1.318 -1.200
C6 3.532 0.907 -0.660
N7 4.602 0.559 -0.182
C8 -0.173 1.070 -1.125
O9 -0.173 1.905 -2.029
C10 -1.496 0.563 -0.696
C11 -2.617 0.300 -0.419
C12 -3.951 -0.131 -0.036
H13 1.715 -2.127 2.317
H14 -0.041 -2.627 2.584
H15 -0.786 -1.029 0.917
H16 2.282 -0.556 0.729
H17 2.155 2.396 -1.051
H18 2.261 1.144 -2.253
H19 -4.591 -0.236 -0.921
H20 -4.429 0.576 0.619
H21 -3.906 -1.107 0.480

# CC(=O)C[C@H]1C(=O)N[C@@H]1OC(F)(F)F

Energy above the relaxed shape: 1.171 eV

Forces:
C1 0.655 -0.049 0.485
C2 11.047 3.682 12.827
O3 -12.062 -4.016 -14.073
C4 0.260 0.372 0.728
C5 0.049 -0.017 0.006
C6 0.057 0.045 0.023
O7 -0.012 -0.018 -0.010
N8 -0.051 -0.049 -0.042
C9 -0.009 0.039 0.007
O10 -0.007 -0.022 -0.027
C11 0.008 -0.002 0.006
F12 0.001 -0.004 0.001
F13 -0.002 0.006 0.008
F14 0.008 0.000 -0.008
H15 0.077 -0.039 -0.002
H16 0.052 -0.012 0.007
H17 -0.028 -0.019 -0.015
H18 -0.008 0.065 0.062
H19 0.000 0.047 0.016
H20 -0.008 -0.003 -0.017
H21 -0.006 0.016 0.006
H22 -0.021 -0.022 0.011

Positions:
C1 2.971 -1.780 -0.088
C2 1.664 -1.055 -0.258
O3 0.987 -1.282 -1.049
C4 1.361 0.028 0.757
C5 0.232 0.954 0.367
C6 0.268 1.549 -1.050
O7 1.103 2.069 -1.735
N8 -1.046 1.198 -1.264
C9 -1.147 0.415 -0.054
O10 -2.168 0.854 0.846
C11 -3.370 0.293 0.646
F12 -3.371 -1.018 0.910
F13 -3.787 0.424 -0.621
F14 -4.245 0.877 1.440
H15 3.126 -2.060 0.953
H16 3.781 -1.106 -0.368
H17 2.994 -2.657 -0.725
H18 2.266 0.615 0.918
H19 1.148 -0.462 1.712
H20 0.099 1.736 1.114
H21 -1.545 1.093 -2.132
H22 -1.226 -0.656 -0.210

# CS/C=C\C=C\C=O

Energy above the relaxed shape: 0.551 eV

Forces:
C1 0.016 -0.004 -0.022
S2 0.006 -0.004 -0.008
C3 -0.032 0.038 0.003
C4 0.028 -0.032 0.044
C5 0.102 -0.134 -0.228
C6 1.027 -1.258 -3.315
C7 -0.017 -0.007 -0.329
O8 -0.007 0.009 0.086
H9 -0.005 0.002 0.000
H10 -0.006 0.005 0.025
H11 -0.004 -0.005 -0.001
H12 0.015 -0.018 -0.004
H13 -0.013 0.019 -0.004
H14 -0.026 0.030 -0.009
H15 -1.118 1.388 3.768
H16 0.035 -0.028 -0.007

Positions:
C1 1.419 -1.524 2.858
S2 0.741 -0.194 1.849
C3 0.990 -0.874 0.266
C4 0.399 -0.430 -0.862
C5 -0.583 0.625 -0.902
C6 -1.119 1.121 -2.033
C7 -2.122 2.182 -1.969
O8 -2.644 2.688 -2.940
H9 2.445 -1.735 2.567
H10 1.409 -1.170 3.884
H11 0.810 -2.420 2.779
H12 1.709 -1.682 0.217
H13 0.679 -0.893 -1.799
H14 -0.915 1.035 0.047
H15 -0.774 0.691 -3.210
H16 -2.389 2.510 -0.948

# CC#CC=C=CCC(F)(F)F

Energy above the relaxed shape: 2.602 eV

Forces:
C1 -3.784 -2.497 4.475
C2 1.233 7.216 -5.359
C3 -0.848 -8.733 6.176
C4 -3.911 -0.235 -5.895
C5 -0.817 -0.984 -1.184
C6 5.648 -0.974 2.317
C7 1.511 -0.109 1.283
C8 2.972 -3.083 -1.525
F9 -1.401 1.165 -0.355
F10 -1.066 -1.006 0.104
F11 -0.882 1.078 1.045
H12 0.783 0.548 -0.162
H13 2.125 -0.886 -0.853
H14 0.573 0.323 -2.163
H15 3.652 4.998 2.744
H16 -4.251 1.277 -0.120
H17 -2.792 0.614 -0.624
H18 1.253 1.289 0.098

Positions:
C1 0.551 -2.979 3.253
C2 0.386 -1.726 2.699
C3 0.509 -0.696 1.903
C4 0.369 0.530 1.415
C5 -0.266 0.820 0.255
C6 -0.935 0.895 -0.922
C7 -0.249 0.750 -2.267
C8 -0.196 2.143 -2.975
F9 -1.368 2.637 -3.108
F10 0.664 3.077 -2.504
F11 0.332 1.791 -4.242
H12 -0.393 -3.585 3.090
H13 1.301 -3.616 2.956
H14 0.502 -2.980 4.437
H15 0.895 1.273 1.699
H16 -1.860 1.233 -0.848
H17 0.889 0.399 -2.096
H18 -0.884 -0.009 -2.834

# FC(F)(F)O/C=C\CBr

Energy above the relaxed shape: 0.640 eV

Forces:
F1 -1.908 1.514 -0.052
C2 3.335 2.371 0.758
F3 0.344 -0.390 -0.478
F4 1.028 -1.043 -0.407
O5 -2.183 -1.885 -0.524
C6 1.075 -1.130 2.008
C7 -2.302 -0.126 -0.873
C8 -0.165 -2.112 3.664
Br9 -0.388 0.402 0.021
H10 -0.563 0.563 -0.922
H11 0.516 0.386 -0.809
H12 0.325 0.749 -0.275
H13 0.883 0.702 -2.112

Positions:
F1 2.870 -0.245 -0.498
C2 1.900 0.744 -0.662
F3 2.081 1.317 -1.825
F4 2.117 1.737 0.280
O5 0.670 0.420 -0.545
C6 0.341 -0.156 0.644
C7 -0.852 -0.664 0.842
C8 -1.942 -0.582 -0.256
Br9 -3.289 0.660 0.313
H10 1.137 -0.306 1.409
H11 -1.161 -1.109 1.808
H12 -2.450 -1.570 -0.278
H13 -1.600 -0.301 -1.178

# C=C[C@H](OC)S/C=C/N

Energy above the relaxed shape: 0.681 eV

Forces:
C1 2.537 0.961 2.556
C2 -1.449 0.229 -0.358
C3 1.033 -0.437 -1.848
O4 -0.471 0.009 2.204
C5 -1.209 -1.326 0.607
S6 0.833 -0.505 -0.774
C7 -3.488 1.078 0.869
C8 0.128 -2.757 -3.257
N9 2.320 1.752 2.911
H10 -1.355 -0.494 -1.314
H11 -0.973 -0.562 0.135
H12 0.688 -0.224 -0.424
H13 -0.337 0.865 0.270
H14 0.224 -0.159 -0.709
H15 1.191 1.001 -0.360
H16 -0.190 0.191 -0.623
H17 1.144 0.069 0.362
H18 1.543 1.271 1.745
H19 -0.887 -0.307 -0.042
H20 -1.282 -0.657 -1.949

Positions:
C1 -1.600 0.605 -1.950
C2 -1.923 0.483 -0.642
C3 -1.105 0.856 0.557
O4 0.051 1.532 0.051
C5 0.775 2.174 1.132
S6 -0.795 -0.631 1.586
C7 0.028 -1.692 0.361
C8 1.330 -1.791 0.393
N9 2.011 -2.685 -0.471
H10 -2.216 0.312 -2.723
H11 -0.599 1.033 -2.198
H12 -2.951 0.201 -0.340
H13 -1.676 1.433 1.256
H14 0.156 2.891 1.712
H15 1.586 2.606 0.634
H16 1.140 1.440 1.884
H17 -0.715 -2.155 -0.321
H18 1.900 -1.248 1.036
H19 2.992 -2.431 -0.630
H20 1.555 -3.011 -1.248